# Computed conformers (gas phase, atoms numbered as in the SMILES, hydrogens last, ±0.1 kcal/mol)

## CS(=O)(=O)c1ccc(Cl)c2snc(F)c12

conformer: shape, energy above the lowest (kcal/mol)
1: C1-S2-C5-C6 115°, 0.00
2: C1-S2-C5-C6 0°, 4.14

## CS(=O)(=O)c1ccc(Cl)cc1S(N)(=O)=O

1: C1-S2-C5-C6 101°; C10-C11-S12-N13 109°; C11-S12-N13-H22 -139°; hydrogen bond N13-H···O4 2.02 Å, 0.00
2: C1-S2-C5-C6 91°; C10-C11-S12-N13 -134°; C11-S12-N13-H22 -99°; hydrogen bond N13-H···O3 2.12 Å, 5.16
3: C1-S2-C5-C6 -101°; C10-C11-S12-N13 17°; C11-S12-N13-H22 -122°, 7.48
4: C1-S2-C5-C6 -28°; C10-C11-S12-N13 108°; C11-S12-N13-H22 -138°; hydrogen bond N13-H···O3 2.05 Å, 7.57

## CS(=O)(=O)c1ccc(F)c(CCO)c1

1: C1-S2-C5-C6 95°; C8-C10-C11-C12 83°; C10-C11-C12-O13 64°; C11-C12-O13-H24 -68°, 0.00
2: C1-S2-C5-C6 -96°; C8-C10-C11-C12 82°; C10-C11-C12-O13 63°; C11-C12-O13-H24 -179°, 0.07
3: C1-S2-C5-C6 -90°; C8-C10-C11-C12 -84°; C10-C11-C12-O13 -65°; C11-C12-O13-H24 172°, 0.61
4: C1-S2-C5-C6 92°; C8-C10-C11-C12 79°; C10-C11-C12-O13 180°; C11-C12-O13-H24 179°, 0.62
5: C1-S2-C5-C6 -92°; C8-C10-C11-C12 79°; C10-C11-C12-O13 178°; C11-C12-O13-H24 69°, 0.75